Enthalpies of isomers (computed, gas phase, 298.15 K)

C7H7NOS (±0.5 kcal/mol):

| isomer | enthalpy above the lowest of these (kcal/mol) |
| --- | --- |
| CC(=O)c1cc(S)ccn1 | 0.0 |
| CC(=O)c1ccc(S)cn1 | 0.9 |
| CC(=O)c1ccnc(S)c1 | 1.1 |
| CC(=O)c1ncccc1S | 1.2 |
| CC(=O)c1cccnc1S | 2.3 |
| CSc1ccnc(C=O)c1 | 7.6 |
| CSc1cc(C=O)ccn1 | 7.7 |
| CSc1ncccc1C=O | 7.9 |
| CSc1ccc(C=O)nc1 | 9.0 |
| C=Cc1nc(C(C)=O)cs1 | 10.1 |
| CSc1cccnc1C=O | 13.5 |
| O=Cc1nc(C2CC2)cs1 | 24.7 |

C8H13BO3 (±0.2 kcal/mol):

| isomer | enthalpy above the lowest of these (kcal/mol) |
| --- | --- |
| CC(=O)C/C=C(\B(O)O)C1CC1 | 0.0 |
| CC(=O)C/C=C(/B(O)O)C1CC1 | 2.5 |

C14H12F3N (±0.8 kcal/mol):

| isomer | enthalpy above the lowest of these (kcal/mol) |
| --- | --- |
| Nc1ccc(-c2cccc(CC(F)(F)F)c2)cc1 | 0.0 |
| Nc1ccc([C@H](c2ccccc2)C(F)(F)F)cc1 | 6.3 |
| CCc1ncccc1-c1ccc(C(F)(F)F)cc1 | 8.9 |
| NCc1ccc(-c2ccc(C(F)(F)F)cc2)cc1 | 9.2 |
| NCc1cccc(-c2ccc(C(F)(F)F)cc2)c1 | 9.3 |
| FC(F)(F)CNc1cccc(-c2ccccc2)c1 | 10.1 |
| N[C@H](c1ccccc1)c1ccc(C(F)(F)F)cc1 | 10.8 |
| FC(F)(F)c1cccc(NCc2ccccc2)c1 | 13.0 |
| N#Cc1ccc([C@H]2CCC=C[C@@H]2C(F)(F)F)cc1 | 20.1 |
| FC(F)(F)c1ccc(-c2ccc(C3CC3)[nH]2)cc1 | 29.9 |
| N#CC/C=C/[C@H]1C[C@H]1c1ccc(C(F)(F)F)cc1 | 47.3 |
| N#CC/C=C(\c1ccc(C(F)(F)F)cc1)C1CC1 | 47.6 |

C12H22 (±0.2 kcal/mol):

| isomer | enthalpy above the lowest of these (kcal/mol) |
| --- | --- |
| CC(C)(C)[C@H]1C[C@@H]2CCCC[C@@H]21 | 0.0 |
| CC(C)(C)[C@H]1C[C@H]2CCCC[C@H]21 | 2.3 |
| CC(C)(C)[C@H]1C[C@H]2CCCC[C@@H]21 | 3.0 |
| CC(C)(C)[C@H]1C[C@@H]2CCCC[C@H]21 | 6.8 |